Enthalpies of homolysis (computed, gas phase, 298.15 K, ±2 kJ/mol):

CN(C)CC=CCl:

bond	radicals formed	enthalpy of homolysis (kJ/mol)
C-N	[CH3] + C[N]CC=CCl	329.5
C-N	C[N]C + [CH2]C=CCl	266.1
C-C	[CH2]N(C)C + [CH]=CCl	393.2
C-Cl	[CH]=CCN(C)C + [Cl]	398.9
C-H	[CH2]N(C)CC=CCl + [H]	388.4
C-H	CN(C)[CH]C=CCl + [H]	322.4
C-H	CN(C)C[C]=CCl + [H]	454.9
C-H	CN(C)CC=[C]Cl + [H]	455.4

CN(C)CC=CN[N+](=O)[O-]:

bond	radicals formed	enthalpy of homolysis (kJ/mol)
C-N	[CH3] + C[N]CC=CN[N+](=O)[O-]	333.2
C-N	C[N]C + [CH2]C=CN[N+](=O)[O-]	281.6
C-C	[CH2]N(C)C + [CH]=CN[N+](=O)[O-]	415.7
C-N	[CH]=CCN(C)C + [NH][N+](=O)[O-]	451.5
C-H	[CH2]N(C)CC=CN[N+](=O)[O-] + [H]	396.2
C-H	CN(C)[CH]C=CN[N+](=O)[O-] + [H]	340.9
C-H	CN(C)C[C]=CN[N+](=O)[O-] + [H]	472.8
C-H	CN(C)CC=[C]N[N+](=O)[O-] + [H]	472.9
N-H	CN(C)CC=C[N][N+](=O)[O-] + [H]	379.1
N-N	CN(C)CC=C[NH] + O=[N+][O-]	160.8

CN(C)CC=CO[N+](=O)[O-]:

bond	radicals formed	enthalpy of homolysis (kJ/mol)
C-N	[CH3] + C[N]CC=CO[N+](=O)[O-]	331.0
C-N	C[N]C + [CH2]C=CO[N+](=O)[O-]	269.4
C-C	[CH2]N(C)C + [CH]=CO[N+](=O)[O-]	403.8
C-O	[CH]=CCN(C)C + [O][N+](=O)[O-]	390.0
C-H	[CH2]N(C)CC=CO[N+](=O)[O-] + [H]	389.4
C-H	CN(C)[CH]C=CO[N+](=O)[O-] + [H]	337.0
C-H	CN(C)C[C]=CO[N+](=O)[O-] + [H]	467.2
C-H	CN(C)CC=[C]O[N+](=O)[O-] + [H]	462.9
N-O	CN(C)CC=C[O] + O=[N+][O-]	59.5

CN(C)CC=CS(C)(=O)=O:

bond	radicals formed	enthalpy of homolysis (kJ/mol)
C-N	[CH3] + C[N]CC=CS(C)(=O)=O	327.7
C-N	C[N]C + [CH2]C=CS(C)(=O)=O	274.0
C-C	[CH2]N(C)C + [CH]=CS(C)(=O)=O	393.2
C-S	[CH]=CCN(C)C + C[S](=O)=O	342.3
C-S	CN(C)CC=C[S](=O)=O + [CH3]	300.5
C-H	[CH2]N(C)CC=CS(C)(=O)=O + [H]	390.4
C-H	CN(C)[CH]C=CS(C)(=O)=O + [H]	313.2
C-H	CN(C)C[C]=CS(C)(=O)=O + [H]	452.5
C-H	CN(C)CC=[C]S(C)(=O)=O + [H]	468.2
C-H	[CH2]S(=O)(=O)C=CCN(C)C + [H]	434.9

CN(C)CC=C[N+](=O)[O-]:

bond	radicals formed	enthalpy of homolysis (kJ/mol)
C-N	[CH3] + C[N]CC=C[N+](=O)[O-]	328.4
C-N	C[N]C + [CH2]C=C[N+](=O)[O-]	267.8
C-C	[CH2]N(C)C + [CH]=C[N+](=O)[O-]	403.4
C-H	[CH2]N(C)CC=C[N+](=O)[O-] + [H]	390.2
C-H	CN(C)[CH]C=C[N+](=O)[O-] + [H]	301.5
C-H	CN(C)C[C]=C[N+](=O)[O-] + [H]	461.6
C-H	CN(C)CC=[C][N+](=O)[O-] + [H]	489.9
C-N	[CH]=CCN(C)C + O=[N+][O-]	302.0

COC(=O)C=CCBr:

bond	radicals formed	enthalpy of homolysis (kJ/mol)
C-O	[CH3] + [O]C(=O)C=CCBr	370.5
C-O	C[O] + O=[C]C=CCBr	419.2
C-C	CO[C]=O + [CH]=CCBr	443.6
C-C	[CH]=CC(=O)OC + [CH2]Br	426.8
C-Br	[CH2]C=CC(=O)OC + [Br]	223.5
C-H	[CH2]OC(=O)C=CCBr + [H]	414.7
C-H	COC(=O)[C]=CCBr + [H]	471.9
C-H	COC(=O)C=[C]CBr + [H]	454.7
C-H	COC(=O)C=C[CH]Br + [H]	348.0